One bond to hydrogen stretched or pressed, computed positions (Å) and forces (eV/Å, ±0.009). Atoms in the order of the SMILES, hydrogens last

| molecule | bond | relaxed length (Å) | length (Å) | force on H, away from its neighbour (eV/Å) | energy above the relaxed shape (eV) |
| --- | --- | --- | --- | --- | --- |
| C/C=C/CC(=O)OO | C2–H12 | 1.086 | 1.195 | -2.711 | 0.164 |
| N#C[C@@H](CO)CS | C6–H13 | 1.087 | 1.195 | -2.636 | 0.158 |
| C#CC[C@@H](CS)N=O | C3–H11 | 1.089 | 1.417 | -4.478 | 0.993 |
| C#C[C@@H]1CC[C@H]1N | C6–H14 | 1.091 | 1.199 | -2.587 | 0.156 |

## C/C=C/CC(=O)OO

16
positions, forces
C -1.901 -2.137 -0.425 -0.076 0.044 0.046
C -1.414 -0.798 0.025 -1.068 0.943 2.013
C -0.452 -0.107 -0.584 -0.061 0.072 0.116
C 0.022 1.236 -0.115 0.011 0.013 0.014
C 1.499 1.209 0.158 -0.004 0.005 -0.028
O 2.365 0.847 -0.600 0.008 -0.008 0.001
O 1.771 1.655 1.397 0.006 0.000 0.025
O 3.188 1.628 1.641 -0.011 0.008 0.003
H -1.369 -2.468 -1.315 0.007 0.018 0.014
H -2.968 -2.108 -0.653 0.024 0.000 0.009
H -1.761 -2.883 0.357 0.001 -0.013 0.013
H -1.929 -0.332 0.997 1.172 -1.053 -2.206
H 0.038 -0.512 -1.462 -0.016 -0.018 0.008
H -0.128 1.989 -0.892 0.000 0.005 -0.004
H -0.511 1.554 0.778 0.000 -0.014 -0.015
H 3.500 1.271 0.782 0.005 -0.005 -0.008

## N#C[C@@H](CO)CS

14
positions, forces
N -2.600 0.129 -1.200 0.015 -0.010 0.008
C -1.682 -0.094 -0.533 -0.016 0.006 -0.013
C -0.501 -0.333 0.299 -0.068 0.054 0.035
C 0.560 -1.066 -0.513 0.029 0.021 0.006
O 1.622 -1.338 0.384 -0.033 0.004 0.012
C 0.008 0.982 0.901 -1.683 1.023 1.397
S 0.544 2.214 -0.310 -0.039 -0.030 0.053
H -0.799 -0.984 1.123 -0.004 -0.009 0.014
H 0.134 -1.986 -0.917 -0.010 -0.002 0.001
H 0.887 -0.431 -1.338 -0.002 0.002 -0.003
H 2.352 -1.711 -0.111 0.029 -0.009 -0.014
H 0.889 0.762 1.500 -0.062 0.033 0.053
H -0.826 1.456 1.613 1.845 -1.083 -1.540
H -0.665 2.444 -0.836 -0.001 -0.001 -0.011

## C#CC[C@@H](CS)N=O

15
positions, forces
C -0.711 -0.231 2.833 -0.022 0.051 0.138
C -0.550 -0.626 1.707 0.252 -0.196 -0.346
C -0.357 -1.060 0.327 3.183 -1.354 -0.237
C -0.510 0.110 -0.632 0.346 -0.242 0.066
C 0.491 1.245 -0.431 0.021 0.020 0.029
S 2.229 0.751 -0.581 0.032 0.046 -0.027
N -0.420 -0.275 -2.072 0.022 -0.039 -0.055
O -0.248 -1.452 -2.267 -0.036 0.046 -0.016
H -0.852 0.096 3.834 -0.005 -0.001 -0.011
H -1.081 -1.835 0.074 0.290 -0.114 -0.023
H 0.932 -1.629 0.173 -4.064 1.822 0.464
H -1.511 0.546 -0.548 -0.022 -0.035 0.044
H 0.281 2.051 -1.130 0.001 0.000 -0.004
H 0.387 1.631 0.581 0.002 -0.013 -0.022
H 2.216 0.547 -1.903 -0.001 0.008 -0.003

## C#C[C@@H]1CC[C@H]1N

16
positions, forces
C 1.148 1.215 -2.554 -0.057 -0.025 0.075
C 0.463 0.850 -1.628 0.038 0.029 -0.074
C -0.310 0.387 -0.493 0.101 0.000 0.024
C -0.362 1.233 0.804 0.020 0.007 0.001
C -0.361 -0.086 1.605 0.064 -0.011 -0.006
C 0.260 -0.776 0.381 2.310 0.207 0.066
N -0.073 -2.154 0.146 0.131 0.020 -0.006
H 1.740 1.543 -3.370 0.012 0.006 -0.016
H -1.325 0.127 -0.801 0.001 -0.018 0.001
H 0.566 1.786 0.937 -0.011 -0.014 -0.004
H -1.206 1.906 0.921 -0.009 0.005 0.002
H -1.378 -0.448 1.762 0.013 -0.010 -0.009
H 0.184 -0.131 2.543 -0.011 0.007 -0.001
H 1.454 -0.668 0.413 -2.575 -0.232 -0.075
H 0.378 -2.503 -0.689 0.001 0.004 0.008
H -1.070 -2.269 0.025 -0.030 0.026 0.012